## Calculated vibrations (gas phase, harmonic)

### C=COCC(=C)P(C)C, C7H13OP

Frequencies (harmonic, cm-1): 56, 65, 92, 139, 182, 203, 212, 224, 246, 261, 291, 375, 414, 553, 572, 655, 692, 711, 724, 737, 831, 834, 888, 924, 962, 969, 969, 987, 992, 1028, 1049, 1239, 1240, 1284, 1311, 1327, 1350, 1396, 1445, 1453, 1464, 1473, 1480, 1486, 1514, 1659, 1678, 3005, 3032, 3037, 3050, 3121, 3123, 3124, 3129, 3144, 3182, 3206, 3221, 3276
Zero-point energy: 5.039 eV
Entropy at 298.15 K (vibrations below 60 cm^-1 counted as 60): 440.5 J/(mol K)
Rotational constants (GHz): 2.022, 0.878, 0.761

### COc1c[nH]c2cc(C3CC3)ccc12, C12H13NO

Frequencies (harmonic, cm-1): 49, 73, 117, 128, 177, 197, 215, 229, 255, 296, 340, 367, 420, 466, 524, 552, 587, 609, 648, 689, 727, 766, 768, 796, 798, 823, 828, 854, 900, 928, 965, 968, 1040, 1050, 1057, 1073, 1103, 1132, 1138, 1175, 1184, 1186, 1206, 1216, 1233, 1266, 1288, 1331, 1354, 1373, 1415, 1451, 1475, 1480, 1498, 1500, 1512, 1517, 1554, 1609, 1635, 1678, 3010, 3073, 3144, 3147, 3157, 3164, 3172, 3177, 3202, 3230, 3243, 3277, 3705
Zero-point energy: 6.105 eV
Entropy at 298.15 K (vibrations below 60 cm^-1 counted as 60): 457.3 J/(mol K)
Rotational constants (GHz): 2.132, 0.350, 0.308

### CC(=O)N(CN)c1ccc(N)s1, C7H11N3OS

Frequencies (harmonic, cm-1): 36, 52, 75, 96, 100, 131, 164, 194, 260, 281, 368, 377, 382, 427, 438, 513, 556, 586, 600, 609, 677, 692, 703, 730, 791, 850, 856, 877, 949, 984, 1042, 1061, 1087, 1102, 1136, 1197, 1251, 1288, 1307, 1368, 1400, 1401, 1418, 1434, 1476, 1486, 1487, 1558, 1619, 1660, 1662, 1735, 3057, 3091, 3129, 3152, 3173, 3208, 3222, 3511, 3549, 3604, 3648
Zero-point energy: 5.013 eV
Entropy at 298.15 K (vibrations below 60 cm^-1 counted as 60): 475.1 J/(mol K)
Rotational constants (GHz): 1.538, 0.531, 0.479

### C=CCC(OC)(OC)C(C)=O, C8H14O3

Frequencies (harmonic, cm-1): 45, 70, 72, 82, 110, 116, 154, 174, 205, 219, 267, 286, 328, 388, 390, 415, 460, 543, 596, 614, 691, 723, 871, 937, 954, 965, 999, 1022, 1041, 1060, 1092, 1132, 1157, 1181, 1186, 1195, 1224, 1231, 1233, 1308, 1323, 1352, 1394, 1457, 1467, 1471, 1474, 1477, 1483, 1499, 1507, 1521, 1532, 1694, 1787, 3031, 3046, 3047, 3053, 3101, 3105, 3128, 3129, 3140, 3147, 3155, 3169, 3178, 3236
Zero-point energy: 5.755 eV
Entropy at 298.15 K (vibrations below 60 cm^-1 counted as 60): 480.6 J/(mol K)
Rotational constants (GHz): 1.322, 0.915, 0.841

### CP(C)c1noc(C(F)(F)F)c1C(F)(F)F, C7H6F6NOP

Frequencies (harmonic, cm-1): 15, 52, 53, 60, 110, 118, 146, 153, 187, 205, 214, 244, 265, 285, 300, 318, 407, 437, 442, 461, 512, 550, 574, 594, 655, 686, 690, 732, 754, 770, 771, 839, 894, 907, 933, 974, 991, 1049, 1179, 1193, 1214, 1219, 1243, 1309, 1321, 1337, 1339, 1446, 1461, 1464, 1467, 1476, 1483, 1684, 3040, 3044, 3127, 3134, 3146, 3150
Zero-point energy: 3.647 eV
Entropy at 298.15 K (vibrations below 60 cm^-1 counted as 60): 534.4 J/(mol K)
Rotational constants (GHz): 0.752, 0.349, 0.273

### O[C@H](c1ccccc1)c1ccncc1, C12H11NO

Frequencies (harmonic, cm-1): 23, 25, 62, 156, 214, 219, 274, 288, 341, 384, 409, 426, 481, 561, 602, 626, 667, 676, 712, 748, 777, 799, 861, 863, 873, 895, 938, 984, 991, 1006, 1008, 1009, 1018, 1048, 1074, 1091, 1101, 1114, 1174, 1197, 1209, 1227, 1229, 1244, 1270, 1308, 1347, 1362, 1379, 1412, 1442, 1490, 1530, 1532, 1611, 1635, 1648, 1653, 3000, 3170, 3170, 3172, 3180, 3188, 3189, 3199, 3209, 3228, 3842
Zero-point energy: 5.504 eV
Entropy at 298.15 K (vibrations below 60 cm^-1 counted as 60): 443.3 J/(mol K)
Rotational constants (GHz): 1.442, 0.429, 0.395